## Calculated bond lengths and angles (gas phase, atoms numbered as in the SMILES, hydrogens last)

### N#Cc1ccc([C@@H]2CC[C@H](C(=O)O)CC2)cc1

bond	length (Å)
N1#C2	1.158
C2-C3	1.434
C3:C4	1.397
C4:C5	1.386
C5:C6	1.398
C6-C7	1.507
C7-C8	1.532
C8-C9	1.526
C9-C10	1.526
C10-C11	1.512
C11=O12	1.204
C11-O13	1.351
C10-C14	1.534
C14-C15	1.524
C6:C16	1.394
C16:C17	1.389
C17:C3	1.394
C15-C7	1.532

angle	value (degrees)
N1-C2-C3	179.8
C2-C3-C4	119.9
C2-C3-C17	120.1
C4-C3-C17	120.0
C3-C4-C5	119.8
C4-C5-C6	121.0
C5-C6-C7	120.7
C5-C6-C16	118.5
C7-C6-C16	120.8
C6-C7-C8	111.5
C6-C7-C15	111.6
C8-C7-C15	110.4
C7-C8-C9	112.0
C8-C9-C10	112.5

### N#Cc1ccc([C@@H]2CC[C@@H](C(N)=O)CC2)cc1

bond	length (Å)
N1#C2	1.158
C2-C3	1.434
C3:C4	1.394
C4:C5	1.388
C5:C6	1.395
C6-C7	1.506
C7-C8	1.531
C8-C9	1.523
C9-C10	1.529
C10-C11	1.516
C11-N12	1.359
C11=O13	1.217
C10-C14	1.530
C14-C15	1.523
C6:C16	1.398
C16:C17	1.386
C17:C3	1.396
C15-C7	1.531

angle	value (degrees)
N1-C2-C3	179.9
C2-C3-C4	120.1
C2-C3-C17	120.0
C4-C3-C17	119.9
C3-C4-C5	119.6
C4-C5-C6	121.3
C5-C6-C7	120.5
C5-C6-C16	118.4
C7-C6-C16	121.1
C6-C7-C8	112.2
C6-C7-C15	111.7
C8-C7-C15	109.9
C7-C8-C9	111.2
C8-C9-C10	111.4